# Conformers (calculated, isolated molecules, atoms numbered as in the SMILES, hydrogens last, ±0.1 kcal/mol)

## C#CCC[C@@H](C#N)c1ccc([N+](=O)[O-])cc1

conformer: shape | ΔE (kcal/mol)
1: C2-C3-C4-C5 -58°; C3-C4-C5-C6 175°; C4-C5-C8-C9 97°; C10-C11-N12-O13 179° | 0.00
2: C2-C3-C4-C5 61°; C3-C4-C5-C6 61°; C4-C5-C8-C9 81°; C10-C11-N12-O13 0° | 0.11
3: C2-C3-C4-C5 -179°; C3-C4-C5-C6 -62°; C4-C5-C8-C9 74°; C10-C11-N12-O13 2° | 1.34
4: C2-C3-C4-C5 177°; C3-C4-C5-C6 59°; C4-C5-C8-C9 -95°; C10-C11-N12-O13 -180° | 1.41
5: C2-C3-C4-C5 -78°; C3-C4-C5-C6 -63°; C4-C5-C8-C9 71°; C10-C11-N12-O13 1° | 1.87

## C#CCC[C@@H](C#N)c1ccccc1

1: C2-C3-C4-C5 -59°; C3-C4-C5-C6 176°; C4-C5-C8-C9 98° | 0.00
2: C2-C3-C4-C5 62°; C3-C4-C5-C6 61°; C4-C5-C8-C9 -94° | 0.18
3: C2-C3-C4-C5 -179°; C3-C4-C5-C6 -62°; C4-C5-C8-C9 75° | 1.05
4: C2-C3-C4-C5 177°; C3-C4-C5-C6 59°; C4-C5-C8-C9 85° | 1.25
5: C2-C3-C4-C5 -179°; C3-C4-C5-C6 175°; C4-C5-C8-C9 105° | 1.60

## C#CCC[C@@H](C#N)c1ccncc1

1: C2-C3-C4-C5 -58°; C3-C4-C5-C6 175°; C4-C5-C8-C9 95° | 0.00
2: C2-C3-C4-C5 61°; C3-C4-C5-C6 62°; C4-C5-C8-C9 81° | 0.05
3: C2-C3-C4-C5 177°; C3-C4-C5-C6 60°; C4-C5-C8-C9 82° | 1.28
4: C2-C3-C4-C5 -179°; C3-C4-C5-C6 175°; C4-C5-C8-C9 103° | 1.84
5: C2-C3-C4-C5 -78°; C3-C4-C5-C6 -62°; C4-C5-C8-C9 -107° | 2.04

## C=C(C)[C@@H](C#N)CBr

1: C1-C2-C4-C5 116°; C2-C4-C7-Br8 60° | 0.00
2: C1-C2-C4-C5 0°; C2-C4-C7-Br8 -58° | 0.55
3: C1-C2-C4-C5 125°; C2-C4-C7-Br8 173° | 0.61
4: C1-C2-C4-C5 153°; C2-C4-C7-Br8 -64° | 1.95

## C=C(C)[C@@H](C#N)CC#N

1: C1-C2-C4-C5 126°; C2-C4-C7-C8 61° | 0.00
2: C1-C2-C4-C5 -116°; C2-C4-C7-C8 66° | 0.73
3: C1-C2-C4-C5 123°; C2-C4-C7-C8 171° | 0.95
4: C1-C2-C4-C5 144°; C2-C4-C7-C8 -61° | 1.30
5: C1-C2-C4-C5 -119°; C2-C4-C7-C8 174° | 1.36

## C=C(C)[C@@H](C#N)CCC(C)=O

1: C1-C2-C4-C5 -13°; C2-C4-C7-C8 177°; C4-C7-C8-C9 -68°; C7-C8-C9-C10 171° | 0.00
2: C1-C2-C4-C5 128°; C2-C4-C7-C8 -180°; C4-C7-C8-C9 -66°; C7-C8-C9-C10 172° | 0.20
3: C1-C2-C4-C5 123°; C2-C4-C7-C8 50°; C4-C7-C8-C9 61°; C7-C8-C9-C10 -168° | 0.38
4: C1-C2-C4-C5 130°; C2-C4-C7-C8 60°; C4-C7-C8-C9 -84°; C7-C8-C9-C10 155° | 0.96
5: C1-C2-C4-C5 121°; C2-C4-C7-C8 175°; C4-C7-C8-C9 -180°; C7-C8-C9-C10 -180° | 1.31